Computed reaction thermochemistry (gas phase, 298.15 K, machine-learned potential, ±0.6 kcal/mol)

reaction: type, heat of reaction (kcal/mol), ΔG (kcal/mol)
COc1cncn1C#N + O → COc1cncn1C(N)=O: addition of water to the C≡N bond, -35.5, -23.9
COc1cncn1C#N + O[N+](=O)[O-] → COc1c([N+](=O)[O-])ncn1C#N + O: nitration of the aromatic ring with nitric acid, -22.9, -21.7
COc1cncn1C#N + ClCl → COc1cnc(Cl)n1C#N + Cl: chlorination of the aromatic ring, -25.6, -25.2
COc1cncn1C#N + ClCl → N#Cn1cncc1OCCl + Cl: chlorination of a saturated carbon, -28.0, -27.3
C#COC(F)(F)F + [H][H] → C=COC(F)(F)F: hydrogenation of the C#C bond to C=C, -56.1, -47.5
CC1CC1C(=O)O + ClCl → CC1CC1(Cl)C(=O)O + Cl: chlorination of a saturated carbon, -23.9, -23.0
CC1CC1C(=O)O + [H][H] → CCCCC(=O)O: opening of the three-membered ring with hydrogen, -32.2, -24.6
CC1CC1C(=O)O + C → CC1CC1C + O=CO: exchange of groups with methane, 12.4, 10.9
CC1CC1C(=O)O + ClCl → O=C(O)C1CC1CCl + Cl: chlorination of a saturated carbon, -27.8, -27.4